**Bond lengths and angles (calculated, isolated molecules, atoms numbered as in the SMILES, hydrogens last)**

NC(=O)[C@]1(F)C[C@H]1C(=O)N[C@@H]1Cc2c1[nH]c1c2C[C@H](O)[C@H](CF)N1

| bond | length (Å) |
| --- | --- |
| N1-C2 | 1.343 |
| C2=O3 | 1.224 |
| C2-C4 | 1.493 |
| C4-F5 | 1.371 |
| C4-C6 | 1.491 |
| C6-C7 | 1.496 |
| C7-C8 | 1.503 |
| C8=O9 | 1.217 |
| C8-N10 | 1.360 |
| N10-C11 | 1.454 |
| C11-C12 | 1.572 |
| C12-C13 | 1.525 |
| C13:C14 | 1.361 |
| C14:N15 | 1.381 |
| N15:C16 | 1.373 |
| C16:C17 | 1.387 |
| C17-C18 | 1.498 |
| C18-C19 | 1.531 |
| C19-O20 | 1.416 |
| C19-C21 | 1.534 |
| C21-C22 | 1.506 |
| C22-F23 | 1.394 |
| C21-N24 | 1.461 |
| C7-C4 | 1.503 |
| C14-C11 | 1.516 |
| N24-C16 | 1.395 |
| C17:C13 | 1.424 |

| angle | value (degrees) |
| --- | --- |
| N1-C2-O3 | 124.0 |
| N1-C2-C4 | 115.1 |
| O3-C2-C4 | 120.9 |
| C2-C4-F5 | 113.1 |
| C2-C4-C6 | 120.1 |
| C2-C4-C7 | 118.8 |
| F5-C4-C6 | 117.4 |
| F5-C4-C7 | 117.7 |
| C6-C4-C7 | 60.0 |
| C4-C6-C7 | 60.4 |
| C6-C7-C8 | 117.8 |
| C6-C7-C4 | 59.6 |
| C8-C7-C4 | 117.3 |
| C7-C8-O9 | 122.3 |

NC(=O)[C@]1(F)CCC[C@H]2CNCN[C@H]21

| bond | length (Å) |
| --- | --- |
| N1-C2 | 1.349 |
| C2=O3 | 1.217 |
| C2-C4 | 1.527 |
| C4-F5 | 1.409 |
| C4-C6 | 1.518 |
| C6-C7 | 1.522 |
| C7-C8 | 1.524 |
| C8-C9 | 1.528 |
| C9-C10 | 1.530 |
| C10-N11 | 1.460 |
| N11-C12 | 1.453 |
| C12-N13 | 1.463 |
| N13-C14 | 1.465 |
| C14-C4 | 1.529 |
| C14-C9 | 1.539 |

| angle | value (degrees) |
| --- | --- |
| N1-C2-O3 | 124.2 |
| N1-C2-C4 | 115.9 |
| O3-C2-C4 | 119.9 |
| C2-C4-F5 | 108.6 |
| C2-C4-C6 | 110.1 |
| C2-C4-C14 | 108.6 |
| F5-C4-C6 | 107.1 |
| F5-C4-C14 | 109.6 |
| C6-C4-C14 | 112.7 |
| C4-C6-C7 | 111.0 |
| C6-C7-C8 | 110.2 |
| C7-C8-C9 | 112.7 |
| C8-C9-C10 | 113.3 |
| C8-C9-C14 | 112.1 |

NC(=O)[C@]1(F)CCC[C@@H]2CNCN[C@@H]21

| bond | length (Å) |
| --- | --- |
| N1-C2 | 1.348 |
| C2=O3 | 1.220 |
| C2-C4 | 1.525 |
| C4-F5 | 1.409 |
| C4-C6 | 1.517 |
| C6-C7 | 1.526 |
| C7-C8 | 1.525 |
| C8-C9 | 1.527 |
| C9-C10 | 1.532 |
| C10-N11 | 1.460 |
| N11-C12 | 1.446 |
| C12-N13 | 1.459 |
| N13-C14 | 1.454 |
| C14-C4 | 1.532 |
| C14-C9 | 1.535 |

| angle | value (degrees) |
| --- | --- |
| N1-C2-O3 | 123.5 |
| N1-C2-C4 | 115.5 |
| O3-C2-C4 | 121.0 |
| C2-C4-F5 | 107.5 |
| C2-C4-C6 | 111.3 |
| C2-C4-C14 | 111.6 |
| F5-C4-C6 | 107.9 |
| F5-C4-C14 | 105.8 |
| C6-C4-C14 | 112.4 |
| C4-C6-C7 | 110.6 |
| C6-C7-C8 | 111.3 |
| C7-C8-C9 | 111.8 |
| C8-C9-C10 | 112.5 |
| C8-C9-C14 | 110.9 |

NC(=O)[C@]1(F)CCCC[C@H]1SCn1cnnc1NO

| bond | length (Å) |
| --- | --- |
| N1-C2 | 1.336 |
| C2=O3 | 1.231 |
| C2-C4 | 1.522 |
| C4-F5 | 1.395 |
| C4-C6 | 1.527 |
| C6-C7 | 1.521 |
| C7-C8 | 1.521 |
| C8-C9 | 1.524 |
| C9-C10 | 1.531 |
| C10-S11 | 1.820 |
| S11-C12 | 1.802 |
| C12-N13 | 1.458 |
| N13:C14 | 1.359 |
| C14:N15 | 1.310 |
| N15:N16 | 1.378 |
| N16:C17 | 1.308 |
| C17-N18 | 1.405 |
| N18-O19 | 1.445 |
| C10-C4 | 1.530 |
| C17:N13 | 1.367 |

| angle | value (degrees) |
| --- | --- |
| N1-C2-O3 | 124.9 |
| N1-C2-C4 | 116.6 |
| O3-C2-C4 | 118.4 |
| C2-C4-F5 | 109.2 |
| C2-C4-C6 | 107.7 |
| C2-C4-C10 | 111.2 |
| F5-C4-C6 | 108.0 |
| F5-C4-C10 | 109.3 |
| C6-C4-C10 | 111.4 |
| C4-C6-C7 | 112.1 |
| C6-C7-C8 | 110.3 |
| C7-C8-C9 | 110.6 |
| C8-C9-C10 | 111.8 |
| C9-C10-S11 | 104.3 |

NC(=O)[C@]1(F)CCCC[C@@H]1SCn1cnnc1NO

| bond | length (Å) |
| --- | --- |
| N1-C2 | 1.343 |
| C2=O3 | 1.221 |
| C2-C4 | 1.529 |
| C4-F5 | 1.409 |
| C4-C6 | 1.514 |
| C6-C7 | 1.525 |
| C7-C8 | 1.525 |
| C8-C9 | 1.524 |
| C9-C10 | 1.530 |
| C10-S11 | 1.825 |
| S11-C12 | 1.808 |
| C12-N13 | 1.442 |
| N13:C14 | 1.371 |
| C14:N15 | 1.301 |
| N15:N16 | 1.391 |
| N16:C17 | 1.306 |
| C17-N18 | 1.388 |
| N18-O19 | 1.414 |
| C10-C4 | 1.541 |
| C17:N13 | 1.362 |

| angle | value (degrees) |
| --- | --- |
| N1-C2-O3 | 123.9 |
| N1-C2-C4 | 115.1 |
| O3-C2-C4 | 120.9 |
| C2-C4-F5 | 107.3 |
| C2-C4-C6 | 111.6 |
| C2-C4-C10 | 112.0 |
| F5-C4-C6 | 108.5 |
| F5-C4-C10 | 104.6 |
| C6-C4-C10 | 112.5 |
| C4-C6-C7 | 111.5 |
| C6-C7-C8 | 111.2 |
| C7-C8-C9 | 110.7 |
| C8-C9-C10 | 111.3 |
| C9-C10-S11 | 110.6 |

NC(=O)[C@]1(F)CCc2ncnnc21

| bond | length (Å) |
| --- | --- |
| N1-C2 | 1.344 |
| C2=O3 | 1.217 |
| C2-C4 | 1.527 |
| C4-F5 | 1.386 |
| C4-C6 | 1.537 |
| C6-C7 | 1.543 |
| C7-C8 | 1.496 |
| C8:N9 | 1.317 |
| N9:C10 | 1.346 |
| C10:N11 | 1.330 |
| N11:N12 | 1.341 |
| N12:C13 | 1.315 |
| C13-C4 | 1.506 |
| C13:C8 | 1.396 |

| angle | value (degrees) |
| --- | --- |
| N1-C2-O3 | 125.3 |
| N1-C2-C4 | 115.4 |
| O3-C2-C4 | 119.3 |
| C2-C4-F5 | 109.9 |
| C2-C4-C6 | 112.0 |
| C2-C4-C13 | 109.5 |
| F5-C4-C6 | 111.3 |
| F5-C4-C13 | 111.1 |
| C6-C4-C13 | 102.8 |
| C4-C6-C7 | 106.4 |
| C6-C7-C8 | 102.8 |
| C7-C8-N9 | 128.1 |
| C7-C8-C13 | 111.1 |
| N9-C8-C13 | 120.8 |